Computed vibrations of CC(C)c1ccc2ccccc2c1O[C@H]1CCN(C)C1, C18H23NO (gas phase, harmonic)

Vibrational wavenumbers, cm⁻¹: 34, 45, 50, 69, 82, 111, 153, 160, 183, 190, 231, 247, 260, 269, 277, 294, 300, 353, 376, 403, 422, 429, 444, 474, 518, 546, 565, 592, 607, 625, 684, 699, 714, 737, 760, 804, 828, 837, 861, 880, 884, 896, 907, 936, 949, 962, 969, 975, 980, 987, 998, 1012, 1042, 1068, 1072, 1091, 1105, 1120, 1141, 1150, 1162, 1173, 1185, 1189, 1211, 1216, 1234, 1243, 1270, 1277, 1284, 1292, 1316, 1330, 1357, 1366, 1372, 1376, 1395, 1398, 1401, 1414, 1421, 1425, 1455, 1465, 1487, 1491, 1495, 1498, 1501, 1502, 1508, 1511, 1517, 1524, 1548, 1617, 1642, 1673, 2907, 2919, 2936, 3026, 3030, 3064, 3073, 3079, 3082, 3092, 3099, 3105, 3106, 3111, 3117, 3119, 3133, 3172, 3175, 3185, 3191, 3200, 3210
Zero-point energy: 982 kJ/mol
Entropy at 298.15 K (vibrations below 60 cm^-1 counted as 60): 571.5 J/(mol K)
Rotational constants (GHz): 0.514, 0.265, 0.197